# Calculated electron affinities of radicals (isolated molecules, 298.15 K, from a machine-learned potential, ±2 kJ/mol)

radical: anion, electron affinity (kJ/mol)
[O]c1cnc(C(F)F)[nH]1: [O-]c1cnc(C(F)F)[nH]1, 225
[O]c1cnn[nH]1: [O-]c1cnn[nH]1, 249
[O]c1ccnn1C(F)F: [O-]c1ccnn1C(F)F, 265
Oc1cnc([N]C(F)F)cc1Oc1cccnc1: Oc1cnc([N-]C(F)F)cc1Oc1cccnc1, 269
OC1=CN=C(C(F)F)[N]1: Oc1cnc(C(F)F)[n-]1, 273
[O]c1cnc(NC(F)F)cc1Oc1cccnc1: [O-]c1cnc(NC(F)F)cc1Oc1cccnc1, 274
OC1=CN=N[N]1: Oc1cnn[n-]1, 294
[O]c1cnc(Br)cc1Cl: [O-]c1cnc(Br)cc1Cl, 302
[O]c1ccnnc1: [O-]c1ccnnc1, 320
[O]c1ccnnn1: [O-]c1ccnnn1, 327
[O]c1cnncc1F: [O-]c1cnncc1F, 336